**Tautomers (computed, isolated molecules, 298.15 K, ±0.4 kcal/mol)**

tautomer A,tautomer B,ΔH (A to B) (kcal/mol),ΔG (A to B) (kcal/mol)
CC(O)=NCC(C)(C)O,CC(=O)NCC(C)(C)O,-12.7,-12.6
C=C(O)NCC(C)(C)O,CC(=O)NCC(C)(C)O,-25.9,-27.0
C=C(O)NCC(C)(C)S,CC(=O)NCC(C)(C)S,-25.2,-26.0
CC(O)=NCC(C)(C)S,CC(=O)NCC(C)(C)S,-13.4,-13.7